**Conformers, calculated (isolated molecules, atoms numbered as in the SMILES, hydrogens last, ±0.4 kJ/mol)**

C#Cc1ccc([C@@H](O)N[C@@H]2CCCCCO2)cc1[C@@H](C)C=O

| conformer | shape | relative energy (kJ/mol) |
| --- | --- | --- |
| 1 | C5-C6-C7-O8 8°; C6-C7-O8-H27 165°; C6-C7-N9-C10 166°; C7-N9-C10-C11 175°; C17-C18-C19-C20 -80°; hydrogen bond O8-H···O16 1.93 Å | 0.0 |
| 2 | C5-C6-C7-O8 -174°; C6-C7-O8-H27 167°; C6-C7-N9-C10 166°; C7-N9-C10-C11 -179°; C17-C18-C19-C20 105°; hydrogen bond O8-H···O16 1.93 Å | 2.8 |
| 3 | C5-C6-C7-O8 -176°; C6-C7-O8-H27 164°; C6-C7-N9-C10 166°; C7-N9-C10-C11 176°; C17-C18-C19-C20 110°; hydrogen bond O8-H···O16 1.93 Å | 11.1 |
| 4 | C5-C6-C7-O8 -167°; C6-C7-O8-H27 173°; C6-C7-N9-C10 171°; C7-N9-C10-C11 -177°; C17-C18-C19-C20 -71°; hydrogen bond O8-H···O16 1.99 Å | 11.7 |
| 5 | C5-C6-C7-O8 100°; C6-C7-O8-H27 63°; C6-C7-N9-C10 61°; C7-N9-C10-C11 179°; C17-C18-C19-C20 -19° | 18.1 |

C#Cc1ccc([C@@H](O)N[C@@H]2CCCCCO2)cc1[C@H](C)C=O

| conformer | shape | relative energy (kJ/mol) |
| --- | --- | --- |
| 1 | C5-C6-C7-O8 179°; C6-C7-O8-H27 170°; C6-C7-N9-C10 165°; C7-N9-C10-C11 179°; C17-C18-C19-C20 74°; hydrogen bond O8-H···O16 1.93 Å | 0.0 |
| 2 | C5-C6-C7-O8 -170°; C6-C7-O8-H27 170°; C6-C7-N9-C10 165°; C7-N9-C10-C11 -180°; C17-C18-C19-C20 51°; hydrogen bond O8-H···O16 1.93 Å | 5.3 |
| 3 | C5-C6-C7-O8 3°; C6-C7-O8-H27 170°; C6-C7-N9-C10 164°; C7-N9-C10-C11 180°; C17-C18-C19-C20 -105°; hydrogen bond O8-H···O16 1.93 Å | 10.3 |
| 4 | C5-C6-C7-O8 -28°; C6-C7-O8-H27 160°; C6-C7-N9-C10 154°; C7-N9-C10-C11 -169°; C17-C18-C19-C20 73°; hydrogen bond O8-H···O16 2.05 Å | 17.5 |
| 5 | C5-C6-C7-O8 166°; C6-C7-O8-H27 87°; C6-C7-N9-C10 -63°; C7-N9-C10-C11 83°; C17-C18-C19-C20 16°; hydrogen bond O8-H···O16 1.87 Å | 18.1 |

C#Cc1ccc([C@@H](O)N[C@H]2CCCCCO2)cc1[C@@H](C)C=O

| conformer | shape | relative energy (kJ/mol) |
| --- | --- | --- |
| 1 | C5-C6-C7-O8 -172°; C6-C7-O8-H27 168°; C6-C7-N9-C10 168°; C7-N9-C10-C11 -72°; C17-C18-C19-C20 105°; hydrogen bond O8-H···O16 1.93 Å | 0.0 |
| 2 | C5-C6-C7-O8 -164°; C6-C7-O8-H27 168°; C6-C7-N9-C10 168°; C7-N9-C10-C11 -66°; C17-C18-C19-C20 -65°; hydrogen bond O8-H···O16 1.95 Å | 4.9 |
| 3 | C5-C6-C7-O8 -178°; C6-C7-O8-H27 164°; C6-C7-N9-C10 170°; C7-N9-C10-C11 -70°; C17-C18-C19-C20 110°; hydrogen bond O8-H···O16 1.93 Å | 7.9 |
| 4 | C5-C6-C7-O8 -78°; C6-C7-O8-H27 65°; C6-C7-N9-C10 166°; C7-N9-C10-C11 178°; C17-C18-C19-C20 -78° | 9.7 |
| 5 | C5-C6-C7-O8 -78°; C6-C7-O8-H27 63°; C6-C7-N9-C10 168°; C7-N9-C10-C11 -180°; C17-C18-C19-C20 104° | 12.2 |

C[C@@H]1CC[C@](N(C)C)(S(N)(=O)=O)NC1

| conformer | shape | relative energy (kJ/mol) |
| --- | --- | --- |
| 1 | C4-C5-N6-C7 90°; C4-C5-S9-N10 -179°; C5-S9-N10-H29 -87°; C1 on C2 equatorial; N6 on C5 equatorial; S9 on C5 axial | 0.0 |
| 2 | C4-C5-N6-C7 158°; C4-C5-S9-N10 74°; C5-S9-N10-H29 43°; C1 on C2 equatorial; N6 on C5 equatorial; S9 on C5 axial | 2.6 |
| 3 | C4-C5-N6-C7 -21°; C4-C5-S9-N10 78°; C5-S9-N10-H29 90°; C1 on C2 equatorial; N6 on C5 equatorial; S9 on C5 axial | 9.5 |
| 4 | C4-C5-N6-C7 179°; C4-C5-S9-N10 -67°; C5-S9-N10-H29 -96° | 20.0 |
| 5 | C4-C5-N6-C7 -179°; C4-C5-S9-N10 -169°; C5-S9-N10-H29 -146° | 20.6 |

CC(C)c1nc(F)ncc1Cl

| conformer | shape | relative energy (kJ/mol) |
| --- | --- | --- |
| 1 | C1-C2-C4-N5 88° | 0.0 |
| 2 | C1-C2-C4-N5 116° | 9.0 |